Conformers, calculated (gas phase, atoms numbered as in the SMILES, hydrogens last, from a machine-learned potential, ±0.1 kcal/mol)

CC(C)CC[C@@H](C)C(C)C

conformer: shape, relative energy (kcal/mol)
- 1: C1-C2-C4-C5 -63°; C2-C4-C5-C6 -169°; C4-C5-C6-C7 176°; C5-C6-C8-C9 -60°, 0.00
- 2: C1-C2-C4-C5 57°; C2-C4-C5-C6 56°; C4-C5-C6-C7 60°; C5-C6-C8-C9 -68°, 0.30
- 3: C1-C2-C4-C5 -169°; C2-C4-C5-C6 179°; C4-C5-C6-C7 74°; C5-C6-C8-C9 172°, 0.38
- 4: C1-C2-C4-C5 -64°; C2-C4-C5-C6 174°; C4-C5-C6-C7 66°; C5-C6-C8-C9 -67°, 1.11
- 5: C1-C2-C4-C5 -64°; C2-C4-C5-C6 -177°; C4-C5-C6-C7 136°; C5-C6-C8-C9 55°, 1.85

CC(C)CC[C@@H](C)CN

- 1: C1-C2-C4-C5 57°; C2-C4-C5-C6 56°; C4-C5-C6-C7 57°; C5-C6-C8-N9 62°; C6-C8-N9-H27 167°, 0.00
- 2: C1-C2-C4-C5 58°; C2-C4-C5-C6 55°; C4-C5-C6-C7 58°; C5-C6-C8-N9 173°; C6-C8-N9-H27 73°, 0.16
- 3: C1-C2-C4-C5 175°; C2-C4-C5-C6 -171°; C4-C5-C6-C7 178°; C5-C6-C8-N9 -58°; C6-C8-N9-H27 74°, 0.18
- 4: C1-C2-C4-C5 -62°; C2-C4-C5-C6 -167°; C4-C5-C6-C7 174°; C5-C6-C8-N9 178°; C6-C8-N9-H27 60°, 0.37
- 5: C1-C2-C4-C5 180°; C2-C4-C5-C6 -55°; C4-C5-C6-C7 179°; C5-C6-C8-N9 179°; C6-C8-N9-H27 -58°, 0.44

C[C@@H](C=O)CCC(N)=O

- 1: C1-C2-C3-O4 -146°; C1-C2-C5-C6 177°; C2-C5-C6-C7 -61°; C5-C6-C7-N8 104°; C6-C7-N8-H19 -172°; hydrogen bond N8-H···O4 2.21 Å, 0.00
- 2: C1-C2-C3-O4 120°; C1-C2-C5-C6 170°; C2-C5-C6-C7 -66°; C5-C6-C7-N8 161°; C6-C7-N8-H19 4°, 0.75
- 3: C1-C2-C3-O4 -134°; C1-C2-C5-C6 -179°; C2-C5-C6-C7 79°; C5-C6-C7-N8 -153°; C6-C7-N8-H19 172°, 1.39
- 4: C1-C2-C3-O4 13°; C1-C2-C5-C6 -64°; C2-C5-C6-C7 -76°; C5-C6-C7-N8 149°; C6-C7-N8-H19 -172°, 1.86
- 5: C1-C2-C3-O4 113°; C1-C2-C5-C6 173°; C2-C5-C6-C7 -64°; C5-C6-C7-N8 -107°; C6-C7-N8-H19 -10°, 1.89

C[C@@H](C=O)CCC1CC1

- 1: C1-C2-C3-O4 115°; C1-C2-C5-C6 168°; C2-C5-C6-C7 -179°; C5-C6-C7-C8 83°, 0.00
- 2: C1-C2-C3-O4 3°; C1-C2-C5-C6 64°; C2-C5-C6-C7 177°; C5-C6-C7-C8 -155°, 0.05
- 3: C1-C2-C3-O4 2°; C1-C2-C5-C6 61°; C2-C5-C6-C7 59°; C5-C6-C7-C8 148°, 0.07
- 4: C1-C2-C3-O4 2°; C1-C2-C5-C6 67°; C2-C5-C6-C7 63°; C5-C6-C7-C8 -163°, 0.07
- 5: C1-C2-C3-O4 0°; C1-C2-C5-C6 -59°; C2-C5-C6-C7 -177°; C5-C6-C7-C8 -83°, 0.15